## Calculated geometry (gas phase, Å, at the energy minimum)

49
C14H27NO5SSi
H -1.4912 -0.7303 -3.3636
H -0.2274 1.1413 4.8129
H -2.3575 0.3727 -5.2495
H -0.5793 1.4362 -0.4418
C 0.1023 1.4353 -4.6348
C -2.5037 0.9258 -4.3159
H 2.4845 -0.7540 -0.2362
H 1.5369 -2.6042 5.3903
C -0.9334 2.4440 -5.1466
H 1.6967 -2.1847 -0.8972
C 0.5277 0.3807 5.0099
C 0.4742 -0.4105 -0.8904
H -1.3772 -2.6118 3.1144
H 1.9268 -2.3313 1.5744
C -0.1898 0.3560 1.3729
C 1.6795 -2.3496 4.3389
H 1.5064 0.8607 4.9705
O -1.5902 1.6976 2.6760
O 1.1015 -1.1691 -3.3030
C -1.2887 -1.7828 3.8186
C 0.2151 0.8151 -0.0235
N -0.4698 1.5819 2.1967
Si 0.4327 -1.0563 3.8247
H 2.7014 -1.9834 4.2257
H -1.5415 -2.1659 4.8086
H 0.3753 0.0202 6.0291
H 1.0996 1.8698 -4.6724
H -0.3000 1.9520 -2.5898
H -1.0527 2.3395 -6.2293
H 1.1223 1.4164 0.0424
O -2.1953 2.2917 -4.5087
H -0.6187 3.4624 -4.9291
C 1.5433 -1.3075 -0.2698
S 1.0287 0.0423 -2.5320
O 0.4430 2.3774 2.3473
C -1.6325 0.3397 -3.1983
H -2.1206 0.4763 -2.2329
H -3.5578 0.8749 -4.0562
H -0.4455 -0.9819 -1.0448
H -1.1466 -0.1647 1.3409
C 0.8712 -0.5071 2.0544
H -2.0337 -1.0295 3.5578
C -0.2766 1.0532 -3.2067
O 2.1959 0.8693 -2.3945
H 0.1118 0.5326 -5.2456
H 0.2421 -2.3458 1.0949
H 1.5846 -3.2692 3.7611
H 1.7891 0.0909 2.1066
C 1.1372 -1.7162 1.1434

Structure: C[Si](C)(C)[C@H]1CC[C@H](S(=O)(=O)C2CCOCC2)C[C@@H]1[N+](=O)[O-]